Calculated bond dissociation enthalpies of COC(=O)C1CCN(C)CC1 (gas phase, 298.15 K, from a machine-learned potential, ±0.5 kcal/mol)

| bond | radicals formed | bond dissociation enthalpy (kcal/mol) |
| --- | --- | --- |
| C-N | COC(=O)C1CC[N]CC1 + methyl radical ([CH3]) | 77.9 |
| C-O | methyl radical ([CH3]) + CN1CCC(C([O])=O)CC1 | 83.9 |
| C-H | COC(=O)[C]1CCN(C)CC1 + hydrogen atom ([H]) | 87.8 |
| C-H | COC(=O)C1C[CH]N(C)CC1 + hydrogen atom ([H]) | 88.9 |
| C-H | [CH2]N1CCC(C(=O)OC)CC1 + hydrogen atom ([H]) | 89.6 |
| C-C | CO[C]=O + CN1CC[CH]CC1 | 89.6 |
| C-H | [CH2]OC(=O)C1CCN(C)CC1 + hydrogen atom ([H]) | 96.0 |
| C-O | methoxy radical (C[O]) + CN1CCC([C]=O)CC1 | 96.8 |
| C-H | COC(=O)C1[CH]CN(C)CC1 + hydrogen atom ([H]) | 97.8 |